# Conformers, computed (isolated molecules, atoms numbered as in the SMILES, hydrogens last, ±0.4 kJ/mol)

## CCCOCCl

{"conformer": "1", "shape": "C1-C2-C3-O4 -64°; C2-C3-O4-C5 176°; C3-O4-C5-Cl6 71°", "energy_above_the_lowest_kj_per_mol": 0.00}
{"conformer": "2", "shape": "C1-C2-C3-O4 -65°; C2-C3-O4-C5 177°; C3-O4-C5-Cl6 -74°", "energy_above_the_lowest_kj_per_mol": 0.11}
{"conformer": "3", "shape": "C1-C2-C3-O4 179°; C2-C3-O4-C5 -179°; C3-O4-C5-Cl6 -73°", "energy_above_the_lowest_kj_per_mol": 0.73}
{"conformer": "4", "shape": "C1-C2-C3-O4 62°; C2-C3-O4-C5 83°; C3-O4-C5-Cl6 74°", "energy_above_the_lowest_kj_per_mol": 5.18}
{"conformer": "5", "shape": "C1-C2-C3-O4 180°; C2-C3-O4-C5 82°; C3-O4-C5-Cl6 74°", "energy_above_the_lowest_kj_per_mol": 5.41}

## CCCOCF

{"conformer": "1", "shape": "C1-C2-C3-O4 -64°; C2-C3-O4-C5 -175°; C3-O4-C5-F6 -70°", "energy_above_the_lowest_kj_per_mol": 0.00}
{"conformer": "2", "shape": "C1-C2-C3-O4 -177°; C2-C3-O4-C5 -174°; C3-O4-C5-F6 -69°", "energy_above_the_lowest_kj_per_mol": 0.52}
{"conformer": "3", "shape": "C1-C2-C3-O4 57°; C2-C3-O4-C5 82°; C3-O4-C5-F6 -78°", "energy_above_the_lowest_kj_per_mol": 3.20}
{"conformer": "4", "shape": "C1-C2-C3-O4 -177°; C2-C3-O4-C5 -94°; C3-O4-C5-F6 73°", "energy_above_the_lowest_kj_per_mol": 3.90}
{"conformer": "5", "shape": "C1-C2-C3-O4 -87°; C2-C3-O4-C5 80°; C3-O4-C5-F6 -88°", "energy_above_the_lowest_kj_per_mol": 11.91}

## CCCOCN

{"conformer": "1", "shape": "C1-C2-C3-O4 63°; C2-C3-O4-C5 -180°; C3-O4-C5-N6 -180°; O4-C5-N6-H16 -60°", "energy_above_the_lowest_kj_per_mol": 0.00}
{"conformer": "2", "shape": "C1-C2-C3-O4 179°; C2-C3-O4-C5 179°; C3-O4-C5-N6 180°; O4-C5-N6-H16 59°", "energy_above_the_lowest_kj_per_mol": 0.64}
{"conformer": "3", "shape": "C1-C2-C3-O4 -57°; C2-C3-O4-C5 -73°; C3-O4-C5-N6 -171°; O4-C5-N6-H16 56°", "energy_above_the_lowest_kj_per_mol": 4.91}
{"conformer": "4", "shape": "C1-C2-C3-O4 -176°; C2-C3-O4-C5 -79°; C3-O4-C5-N6 -175°; O4-C5-N6-H16 57°", "energy_above_the_lowest_kj_per_mol": 5.76}
{"conformer": "5", "shape": "C1-C2-C3-O4 65°; C2-C3-O4-C5 -174°; C3-O4-C5-N6 70°; O4-C5-N6-H16 -158°", "energy_above_the_lowest_kj_per_mol": 8.61}

## CCCOCOC(C)=O

{"conformer": "1", "shape": "C1-C2-C3-O4 -63°; C2-C3-O4-C5 175°; C3-O4-C5-O6 71°; O4-C5-O6-C7 180°; C5-O6-C7-C8 -180°", "energy_above_the_lowest_kj_per_mol": 0.00}
{"conformer": "2", "shape": "C1-C2-C3-O4 64°; C2-C3-O4-C5 177°; C3-O4-C5-O6 73°; O4-C5-O6-C7 -179°; C5-O6-C7-C8 -180°", "energy_above_the_lowest_kj_per_mol": 0.10}
{"conformer": "3", "shape": "C1-C2-C3-O4 -179°; C2-C3-O4-C5 176°; C3-O4-C5-O6 72°; O4-C5-O6-C7 -180°; C5-O6-C7-C8 180°", "energy_above_the_lowest_kj_per_mol": 0.64}
{"conformer": "4", "shape": "C1-C2-C3-O4 -55°; C2-C3-O4-C5 -81°; C3-O4-C5-O6 82°; O4-C5-O6-C7 -180°; C5-O6-C7-C8 -179°", "energy_above_the_lowest_kj_per_mol": 4.29}
{"conformer": "5", "shape": "C1-C2-C3-O4 -58°; C2-C3-O4-C5 -77°; C3-O4-C5-O6 -73°; O4-C5-O6-C7 -179°; C5-O6-C7-C8 180°", "energy_above_the_lowest_kj_per_mol": 5.02}

## CCCOCS

{"conformer": "1", "shape": "C1-C2-C3-O4 -180°; C2-C3-O4-C5 -180°; C3-O4-C5-S6 71°; O4-C5-S6-H16 70°", "energy_above_the_lowest_kj_per_mol": 0.00}
{"conformer": "2", "shape": "C1-C2-C3-O4 -64°; C2-C3-O4-C5 174°; C3-O4-C5-S6 71°; O4-C5-S6-H16 -88°", "energy_above_the_lowest_kj_per_mol": 1.91}
{"conformer": "3", "shape": "C1-C2-C3-O4 -65°; C2-C3-O4-C5 -178°; C3-O4-C5-S6 -72°; O4-C5-S6-H16 87°", "energy_above_the_lowest_kj_per_mol": 1.95}
{"conformer": "4", "shape": "C1-C2-C3-O4 180°; C2-C3-O4-C5 176°; C3-O4-C5-S6 71°; O4-C5-S6-H16 -88°", "energy_above_the_lowest_kj_per_mol": 2.49}
{"conformer": "5", "shape": "C1-C2-C3-O4 178°; C2-C3-O4-C5 80°; C3-O4-C5-S6 72°; O4-C5-S6-H16 68°", "energy_above_the_lowest_kj_per_mol": 4.64}

## CCCOC[Si](C)(C)C

{"conformer": "1", "shape": "C1-C2-C3-O4 63°; C2-C3-O4-C5 -179°; C3-O4-C5-Si6 180°; O4-C5-Si6-C7 -60°", "energy_above_the_lowest_kj_per_mol": 0.00}
{"conformer": "2", "shape": "C1-C2-C3-O4 -180°; C2-C3-O4-C5 -180°; C3-O4-C5-Si6 180°; O4-C5-Si6-C7 60°", "energy_above_the_lowest_kj_per_mol": 0.99}
{"conformer": "3", "shape": "C1-C2-C3-O4 -57°; C2-C3-O4-C5 -74°; C3-O4-C5-Si6 -180°; O4-C5-Si6-C7 178°", "energy_above_the_lowest_kj_per_mol": 3.97}
{"conformer": "4", "shape": "C1-C2-C3-O4 -178°; C2-C3-O4-C5 -78°; C3-O4-C5-Si6 -179°; O4-C5-Si6-C7 59°", "energy_above_the_lowest_kj_per_mol": 5.80}